Calculated positions (bohr), a relaxed molecule. Atoms in the order of the SMILES, hydrogens last

C=C(/C=C\P(C)C)CN:

Double bonds: C1=C2, C3=C4

atom,x (bohr),y (bohr),z (bohr)
C1,5.609,-1.341,2.140
C2,3.172,-0.833,1.640
C3,2.052,-1.959,-0.629
C4,-0.184,-1.527,-1.766
P5,-2.695,0.649,-0.888
C6,-5.116,-0.453,-3.113
C7,-1.621,3.478,-2.608
C8,1.673,0.764,3.469
N9,-0.221,-0.608,4.932
H10,6.716,-2.548,0.918
H11,6.539,-0.547,3.778
H12,3.284,-3.320,-1.548
H13,-0.536,-2.610,-3.476
H14,-6.705,0.857,-3.086
H15,-5.804,-2.301,-2.525
H16,-4.387,-0.584,-5.037
H17,0.054,4.245,-1.692
H18,-1.167,3.044,-4.569
H19,-3.104,4.907,-2.551
H20,3.000,1.646,4.774
H21,0.702,2.297,2.491
H22,-1.748,-0.968,3.838
H23,0.489,-2.285,5.513